Heats of reaction, computed (gas phase, 298.15 K, ±0.6 kcal/mol)

| reaction | reaction enthalpy (kcal/mol) | ΔG (kcal/mol) |
| --- | --- | --- |
| CC(O[N+](=O)[O-])S(C)=O + water (O) ⇌ CC(O)S(C)=O + nitric acid (O[N+](=O)[O-]) | -1.5 | -2.6 |
| CC(O[N+](=O)[O-])S(C)=O + methane (C) ⇌ ethane (CC) + CS(=O)CO[N+](=O)[O-] | 7.7 | 6.2 |
| CC(O[N+](=O)[O-])S(C)=O + chlorine (ClCl) ⇌ CC(O[N+](=O)[O-])S(=O)CCl + hydrogen chloride (Cl) | -24.2 | -23.5 |
| CC(O[N+](=O)[O-])S(C)=O + chlorine (ClCl) ⇌ CS(=O)C(CCl)O[N+](=O)[O-] + hydrogen chloride (Cl) | -24.5 | -24.5 |
| CC(O[N+](=O)[O-])[N+](=O)[O-] + water (O) ⇌ CC(O)[N+](=O)[O-] + nitric acid (O[N+](=O)[O-]) | -0.6 | -2.2 |
| CC(O[N+](=O)[O-])[N+](=O)[O-] + 3 hydrogen ([H][H]) ⇌ CC(N)O[N+](=O)[O-] + 2 water (O) | -113.7 | -110.2 |
| CC(O[N+](=O)[O-])[N+](=O)[O-] + methane (C) ⇌ ethane (CC) + O=[N+]([O-])CO[N+](=O)[O-] | 8.5 | 7.5 |
| CC(O[N+](=O)[O-])[N+](=O)[O-] + chlorine (ClCl) ⇌ O=[N+]([O-])OC(CCl)[N+](=O)[O-] + hydrogen chloride (Cl) | -22.9 | -22.5 |
| CC(O[N+](=O)[O-])[N+](=O)[O-] + chlorine (ClCl) ⇌ CC(Cl)(O[N+](=O)[O-])[N+](=O)[O-] + hydrogen chloride (Cl) | -21.6 | -20.6 |
| CC(O[N+](=O)[O-])c1ccc(C#N)cc1 + methane (C) ⇌ hydrogen cyanide (C#N) + Cc1ccc(C(C)O[N+](=O)[O-])cc1 | 8.1 | 7.0 |
| CC(O[N+](=O)[O-])c1ccc(C#N)cc1 + nitric acid (O[N+](=O)[O-]) ⇌ CC(O[N+](=O)[O-])c1ccc(C#N)cc1[N+](=O)[O-] + water (O) | -25.2 | -23.3 |
| CC(O[N+](=O)[O-])c1ccc(C#N)cc1 + chlorine (ClCl) ⇌ CC(O[N+](=O)[O-])c1ccc(C#N)c(Cl)c1 + hydrogen chloride (Cl) | -27.0 | -26.3 |
| CC(O[N+](=O)[O-])c1ccc(C#N)cc1 + chlorine (ClCl) ⇌ N#Cc1ccc(C(CCl)O[N+](=O)[O-])cc1 + hydrogen chloride (Cl) | -25.2 | -24.8 |
| CC(O[N+](=O)[O-])c1ccc(C#N)cc1 + nitric acid (O[N+](=O)[O-]) ⇌ CC(O[N+](=O)[O-])c1ccc(C#N)c([N+](=O)[O-])c1 + water (O) | -22.8 | -21.1 |
| CC(O[N+](=O)[O-])c1ccc(C#N)cc1 + chlorine (ClCl) ⇌ CC(O[N+](=O)[O-])c1ccc(C#N)cc1Cl + hydrogen chloride (Cl) | -28.1 | -27.3 |
| CC(O[N+](=O)[O-])c1ccc(C#N)cc1 + chlorine (ClCl) ⇌ CC(Cl)(O[N+](=O)[O-])c1ccc(C#N)cc1 + hydrogen chloride (Cl) | -26.1 | -24.9 |
| CC(O[N+](=O)[O-])c1ccc(C#N)cc1 + water (O) ⇌ CC(O)c1ccc(C#N)cc1 + nitric acid (O[N+](=O)[O-]) | 4.9 | 3.1 |